A distorted molecule, calculated positions (Å), relaxed positions (Å), forces (eV/Å, ±0.009) and work on the way back, half of force times distance (eV). Atoms in the order of the SMILES, hydrogens last

O[C@H](CF)c1cccs1:

{"atoms": ["O", "C", "C", "F", "C", "C", "C", "C", "S", "H", "H", "H", "H", "H", "H", "H"],
 "positions": [[-0.577, 1.692, -1.484], [-0.185, 0.337, -1.281], [-1.202, -0.656, -1.512], [-1.525, -0.419, -2.955], [0.194, 0.235, 0.212], [1.315, -0.457, 0.76], [1.338, -0.491, 2.256], [0.306, 0.341, 2.663], [-0.612, 0.948, 1.447], [-0.923, 1.641, -2.363], [0.791, 0.123, -1.814], [-0.869, -1.631, -1.525], [-2.112, -0.433, -0.966], [2.031, -1.039, 0.128], [2.062, -0.946, 2.777], [0.066, 0.637, 3.668]],
 "relaxed_positions": [[-0.564, 1.681, -1.49], [-0.122, 0.361, -1.236], [-1.226, -0.624, -1.559], [-1.577, -0.463, -2.896], [0.269, 0.25, 0.2], [1.28, -0.498, 0.736], [1.316, -0.436, 2.156], [0.327, 0.359, 2.661], [-0.644, 1.037, 1.426], [-0.957, 1.685, -2.367], [0.75, 0.12, -1.853], [-0.895, -1.65, -1.414], [-2.109, -0.418, -0.955], [1.976, -1.062, 0.134], [2.044, -0.946, 2.767], [0.134, 0.602, 3.692]],
 "forces": [[-0.006, -1.213, 0.149], [3.591, 1.468, 2.936], [-2.149, 1.925, -3.448], [-0.15, -0.41, 1.417], [3.284, -1.837, -0.649], [-0.55, -0.855, 0.422], [-3.214, 2.866, -5.136], [1.539, -1.238, 1.615], [-2.617, 1.81, 0.106], [-0.554, 0.559, -0.972], [-1.226, 0.064, 0.152], [0.594, -1.981, 0.561], [-0.056, -0.326, 0.044], [-0.726, 0.669, 0.623], [2.276, -1.462, 2.023], [-0.035, -0.035, 0.159]],
 "work": [[0.006], [0.197], [0.138], [0.055], [0.113], [0.022], [0.371], [0.003], [0.121], [0.024], [0.022], [0.042], [-0.002], [0.014], [-0.031], [0.001]]}

Sum of the work: 1.097 eV. Energy above the relaxed shape: 1.107 eV